Isomers, calculated (isolated molecules, 298.15 K):

C5H13N3O (±1.7 kJ/mol):

isomer: enthalpy above the lowest of these (kJ/mol)
CN(C)CC(=N)OCN: 0.0
NCN1CCN(O)CC1: 128.1
CON1CCN(N)CC1: 233.2

C5H9ClS (±0.7 kJ/mol):

CS[C@H]1CC[C@@H]1Cl: 0.0
CS[C@H]1CC[C@H]1Cl: 8.2

C15H23N3O3 (±1.3 kJ/mol):

CCOc1cc(C[C@H](O)NO)c(/N=C\C2CCCC2)cn1: 0.0
CCOc1cc(C[C@H](O)NO)c(/N=C/C2CCCC2)cn1: 1.5

C14H18O2S (±1.1 kJ/mol):

C=C[C@H](C[C@@H](C=C)S(C)(=O)=O)c1ccccc1: 0.0
C=C[C@@H](C[C@@H](C=C)S(C)(=O)=O)c1ccccc1: 3.7